**Isomers of C5H7FO4S, calculated (isolated molecules, 298.15 K, ±0.9 kJ/mol)**

isomer	ΔH relative to the lowest isomer listed (kJ/mol)
CS(=O)(=O)/C(O)=C/C(=O)CF	0.0
CS(=O)(=O)/C(O)=C\C(=O)CF	28.5